Reaction thermochemistry, computed (gas phase, 298.15 K, from a machine-learned potential, ±0.6 kcal/mol):

{"reaction": "CC#CC=C=CC + C=CC=C ⇌ CC#CC1CC=CCC1=CC", "type": "Diels-Alder reaction with 1,3-butadiene", "delta_h_kcal_per_mol": -49.7, "gibbs_energy_of_reaction_kcal_per_mol": -34.8}
{"reaction": "CC#CC=C=CC + C=CC=C ⇌ CC#CC=C1CC=CCC1C", "type": "Diels-Alder reaction with 1,3-butadiene", "delta_h_kcal_per_mol": -54.2, "gibbs_energy_of_reaction_kcal_per_mol": -38.7}